Computed bond dissociation enthalpies (gas phase, 298.15 K, some bonds left out, ±0.5 kcal/mol)

NC1CC(=O)NC1=O

bond: radicals formed | bond dissociation enthalpy (kcal/mol)
C-H: N[C]1CC(=O)NC1=O + hydrogen atom, [H] | 79.5
C-N: amino radical, [NH2] + O=C1[CH]CC(=O)N1 | 80.5
C-H: NC1[CH]C(=O)NC1=O + hydrogen atom, [H] | 96.0
N-H: [NH]C1CC(=O)NC1=O + hydrogen atom, [H] | 100.4

NN1CCN(O)CC1

N-O: NN1CC[N]CC1 + hydroxyl radical, [OH] | 63.4
N-N: amino radical, [NH2] + ON1CC[N]CC1 | 63.8
O-H: NN1CCN([O])CC1 + hydrogen atom, [H] | 75.3
N-H: [NH]N1CCN(O)CC1 + hydrogen atom, [H] | 82.4
C-H: NN1[CH]CN(O)CC1 + hydrogen atom, [H] | 93.7
C-H: NN1C[CH]N(O)CC1 + hydrogen atom, [H] | 96.1

CC(=O)NC(Cl)c1ccns1

C-Cl: CC(=O)N[CH]c1ccns1 + chlorine atom, [Cl] | 64.9
C-N: CC([NH])=O + Cl[CH]c1ccns1 | 81.7
C-H: CC(=O)N[C](Cl)c1ccns1 + hydrogen atom, [H] | 86.5
C-C: methyl radical, [CH3] + O=[C]NC(Cl)c1ccns1 | 90.5
C-N: acetyl radical, C[C]=O + [NH]C(Cl)c1ccns1 | 97.5
C-H: [CH2]C(=O)NC(Cl)c1ccns1 + hydrogen atom, [H] | 98.5
C-C: CC(=O)N[CH]Cl + [c]1ccns1 | 101.1
N-H: CC(=O)[N]C(Cl)c1ccns1 + hydrogen atom, [H] | 109.4
C-H: CC(=O)NC(Cl)c1c[c]ns1 + hydrogen atom, [H] | 111.0
C-H: CC(=O)NC(Cl)c1[c]cns1 + hydrogen atom, [H] | 117.1

NC(=O)CSSCC=O

C-S: NC(=O)CS[S] + [CH2]C=O | 54.0
C-S: [CH2]C(N)=O + O=CCS[S] | 59.1
S-S: NC(=O)C[S] + O=CC[S] | 67.5
C-C: [CH2]SSCC(N)=O + formyl radical, [CH]=O | 79.2
C-C: N[C]=O + [CH2]SSCC=O | 83.8
C-H: NC(=O)CSS[CH]C=O + hydrogen atom, [H] | 88.3
C-H: NC(=O)CSSC[C]=O + hydrogen atom, [H] | 91.2
C-H: NC(=O)[CH]SSCC=O + hydrogen atom, [H] | 92.2
C-N: amino radical, [NH2] + O=[C]CSSCC=O | 101.7
N-H: [NH]C(=O)CSSCC=O + hydrogen atom, [H] | 113.0

CSc1c[nH]c2cc(C(C)(C)C)ccc12

C-S: methyl radical, [CH3] + CC(C)(C)c1ccc2c([S])c[nH]c2c1 | 61.4
C-C: CSc1c[nH]c2cc([C](C)C)ccc12 + methyl radical, [CH3] | 75.5
N-H: CSC1=C[N]c2cc(C(C)(C)C)ccc21 + hydrogen atom, [H] | 85.2
C-S: C[S] + CC(C)(C)c1ccc2[c]c[nH]c2c1 | 94.1
C-H: [CH2]Sc1c[nH]c2cc(C(C)(C)C)ccc12 + hydrogen atom, [H] | 94.3
C-C: CSc1c[nH]c2c[c]ccc12 + tert-butyl radical, C[C](C)C | 98.5
C-H: [CH2]C(C)(C)c1ccc2c(SC)c[nH]c2c1 + hydrogen atom, [H] | 102.3
C-H: CSc1c[nH]c2cc(C(C)(C)C)[c]cc12 + hydrogen atom, [H] | 111.6
C-H: CSc1c[nH]c2[c]c(C(C)(C)C)ccc12 + hydrogen atom, [H] | 112.1
C-H: CSc1c[nH]c2cc(C(C)(C)C)c[c]c12 + hydrogen atom, [H] | 113.3
C-H: CSc1[c][nH]c2cc(C(C)(C)C)ccc12 + hydrogen atom, [H] | 116.9

CCN1CCN(S)CC1

N-S: CCN1CC[N]CC1 + sulfanyl radical, [SH] | 63.4
S-H: CCN1CCN([S])CC1 + hydrogen atom, [H] | 70.7
C-N: ethyl radical, [CH2]C + SN1CC[N]CC1 | 81.1
C-C: methyl radical, [CH3] + [CH2]N1CCN(S)CC1 | 82.0
C-H: C[CH]N1CCN(S)CC1 + hydrogen atom, [H] | 92.5
C-H: CCN1[CH]CN(S)CC1 + hydrogen atom, [H] | 93.1
C-H: CCN1C[CH]N(S)CC1 + hydrogen atom, [H] | 94.8
C-H: [CH2]CN1CCN(S)CC1 + hydrogen atom, [H] | 101.1

COC(=O)Nc1c(Cn2ccnc2N)cc(N)nc1F

C-N: [CH2]c1cc(N)nc(F)c1NC(=O)OC + NC1=NC=C[N]1 | 58.3
C-N: CO[C]=O + [NH]c1c(Cn2ccnc2N)cc(N)nc1F | 83.5
N-H: COC(=O)Nc1c(Cn2ccnc2[NH])cc(N)nc1F + hydrogen atom, [H] | 84.8
C-H: COC(=O)Nc1c([CH]n2ccnc2N)cc(N)nc1F + hydrogen atom, [H] | 87.3
C-O: methyl radical, [CH3] + Nc1cc(Cn2ccnc2N)c(NC([O])=O)c(F)n1 | 89.7
N-H: COC(=O)[N]c1c(Cn2ccnc2N)cc(N)nc1F + hydrogen atom, [H] | 93.1
N-H: COC(=O)Nc1c(Cn2ccnc2N)cc([NH])nc1F + hydrogen atom, [H] | 95.5
C-H: [CH2]OC(=O)Nc1c(Cn2ccnc2N)cc(N)nc1F + hydrogen atom, [H] | 99.7
C-C: COC(=O)Nc1[c]cc(N)nc1F + [CH2]n1ccnc1N | 99.8
C-O: methoxy radical, C[O] + Nc1cc(Cn2ccnc2N)c(N[C]=O)c(F)n1 | 101.6
C-N: COC(=O)Nc1c(Cn2ccnc2N)c[c]nc1F + amino radical, [NH2] | 107.4
C-N: COC(=O)Nc1c(Cn2[c]ncc2)cc(N)nc1F + amino radical, [NH2] | 111.5
C-N: COC([NH])=O + Nc1cc(Cn2ccnc2N)[c]c(F)n1 | 112.9
C-H: COC(=O)Nc1c(Cn2ccnc2N)[c]c(N)nc1F + hydrogen atom, [H] | 114.4
C-H: COC(=O)Nc1c(Cn2c[c]nc2N)cc(N)nc1F + hydrogen atom, [H] | 117.2
C-H: COC(=O)Nc1c(Cn2[c]cnc2N)cc(N)nc1F + hydrogen atom, [H] | 119.8
C-F: COC(=O)Nc1[c]nc(N)cc1Cn1ccnc1N + fluorine atom, [F] | 125.8

CC(C)(C)C=CC=CN

C-C: methyl radical, [CH3] + C[C](C)C=CC=CN | 66.7
N-H: CC(C)(C)C=CC=C[NH] + hydrogen atom, [H] | 80.8
C-H: CC(C)(C)C=[C]C=CN + hydrogen atom, [H] | 97.9
C-C: tert-butyl radical, C[C](C)C + [CH]=CC=CN | 98.3
C-H: [CH2]C(C)(C)C=CC=CN + hydrogen atom, [H] | 102.1
C-N: [CH]=CC=CC(C)(C)C + amino radical, [NH2] | 102.7
C-H: CC(C)(C)C=C[C]=CN + hydrogen atom, [H] | 105.5
C-H: CC(C)(C)[C]=CC=CN + hydrogen atom, [H] | 107.2
C-H: CC(C)(C)C=CC=[C]N + hydrogen atom, [H] | 107.2
C-C: [CH]=CC(C)(C)C + [CH]=CN | 117.3